**Heats of reaction (calculated, gas phase, 298.15 K, ±4 kJ/mol)**

{"reaction": "c1cnc(Oc2nsc3c2CCNCNC3)nn1 + ClCl → Clc1cnnc(Oc2nsc3c2CCNCNC3)n1 + Cl", "heat_of_reaction_kj_per_mol": -125.7}
{"reaction": "c1cnc(Oc2nsc3c2CCNCNC3)nn1 + ClCl → ClC1NCNCCc2c(Oc3nccnn3)nsc21 + Cl", "heat_of_reaction_kj_per_mol": -136.4}
{"reaction": "c1cnc(Oc2nsc3c2CCNCNC3)nn1 + ClCl → ClC1NCCc2c(Oc3nccnn3)nsc2CN1 + Cl", "heat_of_reaction_kj_per_mol": -144.7}
{"reaction": "c1cnc(Oc2nsc3c2CCNCNC3)nn1 + O[N+](=O)[O-] → O=[N+]([O-])c1cnnc(Oc2nsc3c2CCNCNC3)n1 + O", "heat_of_reaction_kj_per_mol": -103.0}
{"reaction": "c1cnc(Oc2nsc3c2CCNCNC3)nn1 + O[N+](=O)[O-] → O=[N+]([O-])c1cnc(Oc2nsc3c2CCNCNC3)nn1 + O", "heat_of_reaction_kj_per_mol": -96.9}
{"reaction": "c1cnc(Oc2nsc3c2CCNCNC3)nn1 + ClCl → Clc1cnc(Oc2nsc3c2CCNCNC3)nn1 + Cl", "heat_of_reaction_kj_per_mol": -111.9}